Reaction enthalpies from bond strengths, calculated (gas phase, 298.15 K, bond dissociation enthalpies in kcal/mol, ±0.5 kcal/mol)

ONCc1cnc[nH]1 + Cl -> Clc1cnc[nH]1 + CNO: ΔH 14.7 kcal/mol
  broken: C-C in ONCc1cnc[nH]1 108.3, Cl-H in Cl 103.0
  formed: C-Cl in Clc1cnc[nH]1 100.9, C-H in CNO 95.7

NCCSCC(F)(F)F + CCl -> C + NCC(Cl)SCC(F)(F)F: ΔH -5.5 kcal/mol
  broken: H-C in NCCSCC(F)(F)F 95.4, C-Cl in CCl 83.6
  formed: H-C in C 104.7, C-Cl in NCC(Cl)SCC(F)(F)F 79.8

COCCCCCN + Br -> NCCCBr + CCOC: ΔH 2.1 kcal/mol
  broken: C-C in COCCCCCN 89.4, Br-H in Br 87.2
  formed: C-Br in NCCCBr 72.0, C-H in CCOC 102.5